Computed reaction enthalpies from bond strengths (gas phase, 298.15 K, bond dissociation enthalpies in kcal/mol, ±0.5 kcal/mol):

O=C(CBr)OCF + Cl (hydrogen chloride) → O=C(CBr)OCCl + F (hydrogen fluoride): ΔH -0.8 kcal/mol
  broken: C-F in O=C(CBr)OCF 114.8, Cl-H in Cl (hydrogen chloride) 103.0
  formed: C-Cl in O=C(CBr)OCCl 82.3, F-H in F (hydrogen fluoride) 136.3